Calculated dissociation curves (isolated molecules, molecules kept rigid in the shapes that they have in contact, zero with the same shapes far apart, from a machine-learned potential, ±0.4 kJ/mol)

CSCC=C=O and c1ccoc1 (furan), S···C

distance (Å)	energy (kJ/mol)
3.59	-9
3.79	-17
3.99	-19
4.19	-18
4.39	-16
4.69	-12
4.99	-9
5.49	-5
5.99	-3
6.99	-1
7.99	-1
9.99	0

CC[C@@H](Cl)CN and COC (dimethyl ether), H···O

distance (Å)	energy (kJ/mol)
1.79	-11
1.99	-19
2.19	-20
2.39	-20
2.59	-18
2.89	-14
3.19	-11
3.69	-7
4.19	-5
5.19	-2
6.19	-1
8.19	0

CSSC (dimethyl disulfide) and CC(N)=O (acetamide), S···H

distance (Å)	energy (kJ/mol)
2.15	-10
2.35	-23
2.55	-25
2.75	-24
2.95	-21
3.25	-16
3.55	-12
4.05	-7
4.55	-5
5.55	-2
6.55	-1
8.55	0

N#CCCO[SiH3] and CO (methanol), C···O

distance (Å)	energy (kJ/mol)
2.69	-13
2.89	-22
3.09	-24
3.29	-23
3.49	-20
3.79	-16
4.09	-13
4.59	-8
5.09	-5
6.09	-3
7.09	-2
9.09	-1

SC1=C[C@@H](Br)C1 and CC#N (acetonitrile), Br···C

distance (Å)	energy (kJ/mol)
3.33	-13
3.53	-19
3.73	-20
3.93	-19
4.13	-18
4.43	-14
4.73	-11
5.23	-8
5.73	-5
6.73	-3
7.73	-2
9.73	-1

O=C(O)C1=CC1 and COC (dimethyl ether), H···O

distance (Å)	energy (kJ/mol)
1.30	-9
1.50	-40
1.70	-47
1.90	-44
2.10	-37
2.40	-27
2.70	-19
3.20	-11
3.70	-7
4.70	-3
5.70	-1
7.70	0